Relaxed molecules: calculated positions (Å); atoms in the order of the SMILES, hydrogens last

# C[S@@](=O)[C@H]1CC[C@@H](Br)C1

20
C[S@@](=O)[C@H]1CC[C@@H](Br)C1
C -0.24 -2.60 -1.14
S 0.79 -1.80 0.11
O 1.93 -1.18 -0.62
C -0.35 -0.45 0.53
C 0.33 0.43 1.61
C 0.72 1.71 0.87
C -0.43 1.87 -0.11
Br -0.10 3.19 -1.49
C -0.62 0.47 -0.67
H -1.15 -2.97 -0.67
H 0.35 -3.43 -1.53
H -0.45 -1.89 -1.93
H -1.25 -0.93 0.91
H 1.18 -0.06 2.07
H -0.39 0.65 2.39
H 0.84 2.57 1.52
H 1.64 1.56 0.31
H -1.33 2.22 0.40
H -1.60 0.32 -1.12
H 0.15 0.30 -1.43

# C=C(/C=C/F)C(C)=O

15
C=C(/C=C/F)C(C)=O
C 1.49 -0.73 0.43
C 0.48 -0.01 -0.10
C 0.78 0.96 -1.16
C -0.08 1.76 -1.79
F 0.39 2.59 -2.74
C -0.91 -0.21 0.40
C -1.15 -1.21 1.50
O -1.84 0.41 -0.08
H 2.51 -0.59 0.08
H 1.33 -1.45 1.21
H 1.81 1.03 -1.46
H -1.14 1.84 -1.64
H -0.84 -2.21 1.20
H -0.60 -0.95 2.40
H -2.22 -1.22 1.72